# Deprotonation enthalpies of NC(=O)C1C2C=CC21 (calculated, isolated molecules, 298.15 K, machine-learned potential, ±1.9 kJ/mol)

ion formed,atom,deprotonation enthalpy (kJ/mol)
[NH-]C(=O)C1C2C=CC21,N,1493.8
NC(=O)[C-]1C2C=CC12,C,1590.6